Isomers (computed, gas phase, 298.15 K, from a machine-learned potential, ±0.2 kcal/mol):

C8H6O2

isomer: relative enthalpy (kcal/mol)
C#C[C@H]1C(=O)OC[C@H]1C#C: 0.7
C#C[C@H]1COC(=O)[C@@H]1C#C: 0.0

C9H12O2

C#C[C@H]1CC[C@@H](C(=O)OC)C1: 0.1
C#C[C@H]1CC[C@H](C(=O)OC)C1: 0.0